Geometry of N[C@H]1[C@H](OC(=O)c2ccoc2)[C@H](C=O)C[C@@H]1C(F)F, C12H13F2NO4 (computed, isolated molecules, Å, at the energy minimum):

32
N[C@H]1[C@H](OC(=O)c2ccoc2)[C@H](C=O)C[C@@H]1C(F)F
C -1.07 -3.50 0.00
H 0.04 -0.26 -2.47
H 3.27 1.91 -0.45
O 1.76 0.76 -2.30
H 1.22 3.04 -1.40
H -1.06 1.10 0.94
C -2.00 -2.53 -0.21
C -1.82 -1.08 -0.13
F 3.60 2.02 1.51
O -1.62 -4.72 -0.17
C -0.28 0.65 0.32
N 1.02 0.57 2.40
C 0.59 2.67 -0.59
C -2.93 -4.53 -0.50
C -0.16 1.41 -1.01
H 1.16 2.90 1.51
H -0.12 3.45 -0.33
H -1.15 1.60 -1.42
C 0.60 0.57 -2.01
H -0.03 -3.47 0.27
H 0.81 -0.41 2.57
C 2.90 2.45 0.42
H 1.78 0.17 0.44
F 3.20 3.77 0.25
H -3.50 -5.42 -0.67
C 1.08 0.83 0.97
C 1.43 2.28 0.65
C -3.22 -3.21 -0.54
O -0.55 -0.76 0.20
H 1.93 0.75 2.82
H -4.17 -2.75 -0.77
O -2.68 -0.27 -0.34

Rotational constants (GHz): 0.871, 0.177, 0.169